# Conformers (calculated, isolated molecules, atoms numbered as in the SMILES, hydrogens last, from a machine-learned potential, ±0.004 eV)

## [N-]=[N+]=NC(=O)C[C@@H](O)CC(=O)O

conformer	shape	energy above the lowest (eV)
1	N2-N3-C4-O5 -1°; N3-C4-C6-C7 171°; C4-C6-C7-O8 62°; C6-C7-O8-H16 -63°; C6-C7-C9-C10 69°; hydrogen bond O8-H···O5 2.10 Å	0.000
2	N2-N3-C4-O5 0°; N3-C4-C6-C7 -178°; C4-C6-C7-O8 166°; C6-C7-O8-H16 69°; C6-C7-C9-C10 -66°; hydrogen bond O8-H···O11 2.07 Å	0.028
3	N2-N3-C4-O5 2°; N3-C4-C6-C7 117°; C4-C6-C7-O8 -55°; C6-C7-O8-H16 -177°; C6-C7-C9-C10 179°; hydrogen bond O8-H···O11 2.05 Å	0.037
4	N2-N3-C4-O5 -1°; N3-C4-C6-C7 175°; C4-C6-C7-O8 62°; C6-C7-O8-H16 -69°; C6-C7-C9-C10 171°; hydrogen bond O8-H···O5 2.16 Å	0.044
5	N2-N3-C4-O5 -2°; N3-C4-C6-C7 167°; C4-C6-C7-O8 62°; C6-C7-O8-H16 -60°; C6-C7-C9-C10 -66°; hydrogen bond O8-H···O5 2.06 Å	0.051

## [N-]=[N+]=NC(=O)C[C@@H](O)Cc1ccccc1

conformer	shape	energy above the lowest (eV)
1	N2-N3-C4-O5 0°; N3-C4-C6-C7 171°; C4-C6-C7-O8 62°; C6-C7-O8-H19 -63°; C6-C7-C9-C10 62°; hydrogen bond O8-H···O5 2.12 Å	0.000
2	N2-N3-C4-O5 1°; N3-C4-C6-C7 -163°; C4-C6-C7-O8 -63°; C6-C7-O8-H19 60°; C6-C7-C9-C10 56°; hydrogen bond O8-H···O5 2.13 Å	0.024
3	N2-N3-C4-O5 -5°; N3-C4-C6-C7 -143°; C4-C6-C7-O8 -54°; C6-C7-O8-H19 43°; C6-C7-C9-C10 -60°; hydrogen bond O8-H···O5 1.95 Å	0.033
4	N2-N3-C4-O5 -1°; N3-C4-C6-C7 173°; C4-C6-C7-O8 61°; C6-C7-O8-H19 -66°; C6-C7-C9-C10 171°; hydrogen bond O8-H···O5 2.13 Å	0.040
5	N2-N3-C4-O5 -1°; N3-C4-C6-C7 174°; C4-C6-C7-O8 168°; C6-C7-O8-H19 177°; C6-C7-C9-C10 180°	0.052

## [N-]=[N+]=NC[C@@H](O)CC(N)=O

conformer	shape	energy above the lowest (eV)
1	N2-N3-C4-C5 -176°; N3-C4-C5-O6 177°; C4-C5-O6-H14 176°; C4-C5-C7-C8 178°; C5-C7-C8-N9 -154°; hydrogen bond O6-H···O10 1.95 Å	0.000
2	N2-N3-C4-C5 -174°; N3-C4-C5-O6 178°; C4-C5-O6-H14 80°; C4-C5-C7-C8 -60°; C5-C7-C8-N9 138°; hydrogen bond O6-H···O10 1.94 Å	0.004
3	N2-N3-C4-C5 -77°; N3-C4-C5-O6 66°; C4-C5-O6-H14 -179°; C4-C5-C7-C8 179°; C5-C7-C8-N9 -164°; hydrogen bond O6-H···O10 1.99 Å	0.012
4	N2-N3-C4-C5 78°; N3-C4-C5-O6 -73°; C4-C5-O6-H14 95°; C4-C5-C7-C8 -73°; C5-C7-C8-N9 138°; hydrogen bond O6-H···O10 1.84 Å	0.022
5	N2-N3-C4-C5 -173°; N3-C4-C5-O6 57°; C4-C5-O6-H14 -50°; C4-C5-C7-C8 -53°; C5-C7-C8-N9 -63°; hydrogen bond O6-H···N3 2.29 Å; hydrogen bond N9-H···O6 2.13 Å	0.040

## [N-]=[N+]=NC[C@@H](O)CCO

conformer	shape	energy above the lowest (eV)
1	N2-N3-C4-C5 -178°; N3-C4-C5-O6 172°; C4-C5-O6-H13 165°; C4-C5-C7-C8 170°; C5-C7-C8-O9 61°; hydrogen bond O6-H···O9 1.96 Å	0.000
2	N2-N3-C4-C5 -78°; N3-C4-C5-O6 63°; C4-C5-O6-H13 166°; C4-C5-C7-C8 170°; C5-C7-C8-O9 61°; hydrogen bond O6-H···O9 1.96 Å	0.000
3	N2-N3-C4-C5 -77°; N3-C4-C5-O6 173°; C4-C5-O6-H13 164°; C4-C5-C7-C8 171°; C5-C7-C8-O9 61°; hydrogen bond O6-H···O9 1.95 Å	0.001
4	N2-N3-C4-C5 -170°; N3-C4-C5-O6 58°; C4-C5-O6-H13 -51°; C4-C5-C7-C8 -68°; C5-C7-C8-O9 -72°; hydrogen bond O9-H···O6 1.99 Å	0.017
5	N2-N3-C4-C5 78°; N3-C4-C5-O6 -59°; C4-C5-O6-H13 95°; C4-C5-C7-C8 -61°; C5-C7-C8-O9 -59°; hydrogen bond O6-H···O9 1.92 Å	0.036

## [N-]=[N+]=NC[C@@H](O)CCc1ccccc1

conformer	shape	energy above the lowest (eV)
1	N2-N3-C4-C5 -172°; N3-C4-C5-O6 59°; C4-C5-O6-H18 -54°; C4-C5-C7-C8 -179°; C5-C7-C8-C9 -61°	0.000
2	N2-N3-C4-C5 173°; N3-C4-C5-O6 -60°; C4-C5-O6-H18 53°; C4-C5-C7-C8 179°; C5-C7-C8-C9 -62°	0.029
3	N2-N3-C4-C5 84°; N3-C4-C5-O6 57°; C4-C5-O6-H18 -48°; C4-C5-C7-C8 178°; C5-C7-C8-C9 178°	0.049
4	N2-N3-C4-C5 -162°; N3-C4-C5-O6 -63°; C4-C5-O6-H18 56°; C4-C5-C7-C8 72°; C5-C7-C8-C9 -68°	0.052
5	N2-N3-C4-C5 177°; N3-C4-C5-O6 58°; C4-C5-O6-H18 -50°; C4-C5-C7-C8 86°; C5-C7-C8-C9 -62°; hydrogen bond O6-H···N3 2.28 Å	0.058